Enthalpies of homolysis (calculated, isolated molecules, 298.15 K, some bonds left out, from a machine-learned potential, ±0.4 kcal/mol)

O=C(O)C=S:

bond: radicals formed | enthalpy of homolysis (kcal/mol)
C-H: O=C(O)[C]=S + [H] | 90.5
C-O: O=[C]C=S + [OH] | 86.9
C-C: O=[C]O + [CH]=S | 82.2

O=CC=S:

C-H: O=C[C]=S + [H] | 88.1
C-C: [CH]=O + [CH]=S | 76.2
C-H: O=[C]C=S + [H] | 70.1

O=[N+]([O-])C=S:

C-H: O=[N+]([O-])[C]=S + [H] | 95.5
C-N: O=[N+][O-] + [CH]=S | 48.4

OB(O)C=S:

O-H: [O]B(O)C=S + [H] | 112.6
C-B: O[B]O + [CH]=S | 98.4
C-H: OB(O)[C]=S + [H] | 86.3

OC=S:

C-O: [OH] + [CH]=S | 104.1
C-H: O[C]=S + [H] | 97.8
O-H: [O]C=S + [H] | 86.6

OCCC=S:

O-H: [O]CCC=S + [H] | 105.3
C-O: [OH] + [CH2]CC=S | 94.1
C-H: O[CH]CC=S + [H] | 92.0
C-H: OCC[C]=S + [H] | 89.6
C-C: [CH2]CO + [CH]=S | 84.9
C-H: OC[CH]C=S + [H] | 80.6
C-C: [CH2]O + [CH2]C=S | 66.7